Vibrations of OCC/C=C/[C@H]1CCO[C@H](C(F)F)O1, C9H14F2O3 (calculated, isolated molecules, harmonic):

Vibrational wavenumbers, cm⁻¹: 28, 43, 64, 79, 102, 141, 160, 180, 238, 270, 287, 312, 320, 362, 401, 416, 472, 494, 534, 566, 635, 685, 785, 830, 860, 877, 890, 903, 925, 964, 985, 1004, 1027, 1056, 1095, 1119, 1124, 1129, 1138, 1140, 1174, 1211, 1228, 1247, 1250, 1287, 1316, 1326, 1342, 1355, 1368, 1383, 1386, 1394, 1404, 1418, 1427, 1431, 1432, 1474, 1480, 1520, 1523, 1727, 3007, 3033, 3035, 3052, 3053, 3087, 3090, 3104, 3108, 3108, 3129, 3144, 3166, 3807
Zero-point energy: 608.1 kJ/mol
Entropy at 298.15 K (vibrations below 60 cm^-1 counted as 60): 496.5 J/(mol K)
Rotational constants (GHz): 1.104, 0.351, 0.300